Calculated positions (bohr) and forces (hartree/bohr, ±0.00018), distorted molecules. Atoms in the order of the SMILES, hydrogens last

**N[C@@H](C[SiH3])[C@@H]1CO1**

Energy above the relaxed shape: 0.1351 hartree

18
positions, forces
N 0.423 2.853 0.763 0.0448 0.1732 -0.0766
C 0.443 0.499 -0.157 0.0642 -0.1028 0.0102
C -1.571 -0.752 1.484 -0.0451 -0.0675 -0.1069
Si -1.904 0.076 4.752 0.0467 0.1006 -0.0259
C 0.493 -0.103 -3.037 0.0068 -0.0223 0.0631
C 2.247 -2.143 -3.979 -0.1021 0.0426 -0.0585
O 2.797 0.388 -4.125 0.0307 0.0364 -0.0300
H -1.041 3.781 -0.221 0.0059 -0.0023 0.0226
H 2.171 4.053 -0.588 -0.0574 -0.0403 0.0539
H 2.448 -0.113 0.494 -0.0293 -0.0103 -0.0094
H -1.339 -2.915 1.120 -0.0051 0.0308 0.0152
H -3.427 -0.437 0.155 0.0309 -0.0036 0.0386
H -2.825 2.887 5.003 0.0033 -0.0286 0.0015
H -3.270 -1.559 5.967 -0.0564 -0.0608 0.0460
H 0.669 -0.003 5.672 0.0103 -0.0005 0.0096
H -1.201 0.406 -3.929 -0.0192 0.0062 -0.0260
H 1.572 -3.241 -5.565 0.0043 0.0111 -0.0148
H 3.140 -3.200 -2.818 0.0667 -0.0619 0.0872

**CC(=O)OCC(F)(F)F**

Energy above the relaxed shape: 0.0153 hartree

14
positions, forces
C -2.749 -1.485 -3.508 -0.0162 -0.0145 0.0195
C -0.544 0.010 -2.469 -0.1057 -0.0898 0.0623
O 0.766 1.223 -3.616 0.1026 0.0933 -0.0855
O -0.365 -0.286 0.048 -0.0087 -0.0099 0.0171
C 1.623 1.030 1.180 -0.0028 0.0323 -0.0078
C 1.585 0.517 3.949 -0.0129 -0.0131 0.0072
F 1.904 -1.963 4.441 0.0026 0.0089 -0.0019
F -0.578 1.188 5.053 -0.0010 0.0018 -0.0017
F 3.427 1.798 5.040 0.0096 0.0027 0.0058
H -2.874 -1.183 -5.513 0.0020 -0.0003 -0.0065
H -4.579 -0.858 -2.639 0.0190 -0.0056 -0.0050
H -2.526 -3.553 -3.080 -0.0016 0.0211 -0.0039
H 3.414 0.415 0.480 0.0127 -0.0043 -0.0063
H 1.478 3.130 0.817 0.0003 -0.0225 0.0068

**C=C[C@@H](F)N/C=C\c1ccc(C)cc1**

Energy above the relaxed shape: 0.0145 hartree

28
positions, forces
C 3.959 7.940 0.795 0.0041 -0.0022 -0.0243
C 4.881 5.741 -0.131 -0.0137 0.0314 0.0136
C 5.182 3.455 1.452 -0.0001 -0.0030 0.0152
F 4.505 4.014 3.989 0.0004 0.0026 -0.0053
N 3.758 1.454 0.519 -0.0295 -0.0151 -0.0096
C 4.025 -0.971 1.556 0.0474 0.0270 0.0138
C 2.347 -2.806 1.541 0.0175 -0.0475 0.0234
C -0.150 -2.839 0.494 -0.0104 0.0205 -0.0368
C -0.802 -1.469 -1.778 0.0097 -0.0177 0.0198
C -3.237 -1.588 -2.738 0.0125 0.0019 0.0198
C -5.148 -2.896 -1.508 0.0170 -0.0145 0.0077
C -7.713 -3.016 -2.585 -0.0124 0.0267 -0.0051
C -4.478 -4.296 0.627 -0.0065 -0.0037 0.0101
C -2.011 -4.269 1.606 -0.0232 -0.0129 0.0120
H 3.339 8.229 2.725 0.0042 -0.0040 -0.0024
H 3.760 9.539 -0.541 0.0006 -0.0113 0.0123
H 5.340 5.619 -2.117 0.0030 -0.0037 0.0010
H 7.110 2.834 1.608 0.0117 -0.0007 -0.0016
H 1.892 1.891 0.190 0.0146 0.0005 0.0003
H 5.907 -1.274 2.527 -0.0252 0.0042 -0.0142
H 3.059 -4.564 2.554 -0.0159 0.0231 -0.0150
H 0.694 -0.513 -2.816 -0.0049 -0.0002 0.0025
H -3.678 -0.534 -4.361 -0.0049 0.0108 -0.0217
H -8.075 -1.355 -3.828 0.0011 -0.0136 0.0080
H -9.109 -3.023 -1.107 -0.0073 0.0032 0.0071
H -8.044 -4.703 -3.624 0.0006 -0.0147 -0.0132
H -5.962 -5.397 1.606 0.0113 0.0066 -0.0064
H -1.594 -5.360 3.330 -0.0017 0.0063 -0.0111

**F[C@@H](CC1CC1)c1ccco1**

Energy above the relaxed shape: 0.0097 hartree

22
positions, forces
F 4.123 3.377 1.467 0.0041 -0.0030 0.0036
C 2.944 1.226 0.537 -0.0292 0.0054 -0.0027
C 1.648 -0.191 2.659 -0.0034 0.0117 0.0133
C 0.565 -2.692 1.896 -0.0013 -0.0045 0.0060
C -2.014 -2.820 0.782 -0.0015 -0.0166 0.0125
C -1.559 -3.835 3.460 0.0063 0.0347 -0.0238
C 1.068 2.008 -1.403 0.0159 -0.0128 -0.0416
C 1.034 1.612 -4.003 -0.0212 0.0242 0.0395
C -1.204 2.834 -4.862 -0.0178 0.0009 -0.0062
C -2.443 3.760 -2.782 0.0444 -0.0168 -0.0115
O -0.977 3.286 -0.693 -0.0208 0.0093 0.0094
H 4.297 0.041 -0.394 0.0128 -0.0045 -0.0037
H 0.204 1.047 3.530 0.0034 -0.0061 -0.0081
H 3.025 -0.469 4.123 0.0099 -0.0031 0.0088
H 1.958 -4.046 1.227 -0.0031 0.0018 -0.0018
H -3.090 -1.121 0.641 -0.0026 0.0086 -0.0017
H -2.398 -4.212 -0.652 0.0005 -0.0002 -0.0025
H -2.292 -2.776 5.014 -0.0018 0.0077 0.0050
H -1.575 -5.774 3.741 0.0012 -0.0325 0.0017
H 2.395 0.751 -5.131 0.0200 -0.0137 -0.0123
H -1.876 2.975 -6.810 0.0035 -0.0011 0.0108
H -4.015 4.927 -2.534 -0.0194 0.0107 0.0052